# Conformers, calculated (gas phase, atoms numbered as in the SMILES, hydrogens last, ±0.1 kcal/mol)

## CC(C)CN(c1c(CNN)nsc1N(C)CF)[C@@H]1C[C@@H]1N

{"conformer": "1", "shape": "C1-C2-C4-N5 65°; C2-C4-N5-C6 -109°; C4-N5-C6-C7 128°; C6-C7-C8-N9 95°; C7-C8-N9-N10 -179°", "relative_energy_kcal_per_mol": 0.00}
{"conformer": "2", "shape": "C1-C2-C4-N5 65°; C2-C4-N5-C6 -79°; C4-N5-C6-C7 120°; C6-C7-C8-N9 95°; C7-C8-N9-N10 61°", "relative_energy_kcal_per_mol": 0.33}
{"conformer": "3", "shape": "C1-C2-C4-N5 152°; C2-C4-N5-C6 48°; C4-N5-C6-C7 65°; C6-C7-C8-N9 97°; C7-C8-N9-N10 174°", "relative_energy_kcal_per_mol": 1.99}
{"conformer": "4", "shape": "C1-C2-C4-N5 170°; C2-C4-N5-C6 -72°; C4-N5-C6-C7 -81°; C6-C7-C8-N9 -88°; C7-C8-N9-N10 159°", "relative_energy_kcal_per_mol": 3.06}
{"conformer": "5", "shape": "C1-C2-C4-N5 -176°; C2-C4-N5-C6 -83°; C4-N5-C6-C7 133°; C6-C7-C8-N9 17°; C7-C8-N9-N10 -86°", "relative_energy_kcal_per_mol": 4.07}

## CC(C)CN(c1cncnn1)[C@@H]1C[C@@H]2CCCC[C@@H]2CN1

{"conformer": "1", "shape": "C1-C2-C4-N5 174°; C2-C4-N5-C6 114°; C4-N5-C6-C7 -32°; C4-N5-C12-C13 51°", "relative_energy_kcal_per_mol": 0.00}
{"conformer": "2", "shape": "C1-C2-C4-N5 63°; C2-C4-N5-C6 82°; C4-N5-C6-C7 0°; C4-N5-C12-C13 -110°; hydrogen bond N21-H···N11 2.17 Å", "relative_energy_kcal_per_mol": 0.49}
{"conformer": "3", "shape": "C1-C2-C4-N5 -61°; C2-C4-N5-C6 93°; C4-N5-C6-C7 21°; C4-N5-C12-C13 -130°; hydrogen bond N21-H···N11 2.20 Å", "relative_energy_kcal_per_mol": 1.03}
{"conformer": "4", "shape": "C1-C2-C4-N5 -60°; C2-C4-N5-C6 101°; C4-N5-C6-C7 -3°; C4-N5-C12-C13 103°", "relative_energy_kcal_per_mol": 3.00}
{"conformer": "5", "shape": "C1-C2-C4-N5 -173°; C2-C4-N5-C6 79°; C4-N5-C6-C7 -5°; C4-N5-C12-C13 65°", "relative_energy_kcal_per_mol": 3.32}

## CC(C)CN(c1cncnn1)[C@@H]1C[C@@H]2CCCC[C@H]2CN1

{"conformer": "1", "shape": "C1-C2-C4-N5 -174°; C2-C4-N5-C6 89°; C4-N5-C6-C7 -21°; C4-N5-C12-C13 55°; N5 on C12 equatorial; C15 on C14 equatorial; C18 on C19 equatorial; C13 on C14 equatorial; C20 on C19 equatorial", "relative_energy_kcal_per_mol": 0.00}
{"conformer": "2", "shape": "C1-C2-C4-N5 63°; C2-C4-N5-C6 81°; C4-N5-C6-C7 1°; C4-N5-C12-C13 -111°; N5 on C12 equatorial; C15 on C14 equatorial; C18 on C19 equatorial; C13 on C14 equatorial; C20 on C19 equatorial; hydrogen bond N21-H···N11 2.17 Å", "relative_energy_kcal_per_mol": 0.10}
{"conformer": "3", "shape": "C1-C2-C4-N5 65°; C2-C4-N5-C6 -122°; C4-N5-C6-C7 36°; C4-N5-C12-C13 -144°; N5 on C12 equatorial; C15 on C14 equatorial; C18 on C19 equatorial; C13 on C14 equatorial; C20 on C19 equatorial; hydrogen bond N21-H···N11 2.26 Å", "relative_energy_kcal_per_mol": 0.32}
{"conformer": "4", "shape": "C1-C2-C4-N5 64°; C2-C4-N5-C6 80°; C4-N5-C6-C7 -5°; C4-N5-C12-C13 65°; N5 on C12 equatorial; C15 on C14 equatorial; C18 on C19 equatorial; C13 on C14 equatorial; C20 on C19 equatorial", "relative_energy_kcal_per_mol": 2.65}
{"conformer": "5", "shape": "C1-C2-C4-N5 169°; C2-C4-N5-C6 -85°; C4-N5-C6-C7 14°; C4-N5-C12-C13 72°; N5 on C12 equatorial; C15 on C14 equatorial; C18 on C19 equatorial; C13 on C14 equatorial; C20 on C19 equatorial", "relative_energy_kcal_per_mol": 2.93}

## CC(C)CN(c1cncnn1)[C@@H]1C[C@H]2CCCC[C@H]2CN1

{"conformer": "1", "shape": "C1-C2-C4-N5 177°; C2-C4-N5-C6 106°; C4-N5-C6-C7 161°; C4-N5-C12-C13 49°; N5 on C12 equatorial; C15 on C14 axial; C18 on C19 equatorial; C13 on C14 equatorial; C20 on C19 axial", "relative_energy_kcal_per_mol": 0.00}
{"conformer": "2", "shape": "C1-C2-C4-N5 -176°; C2-C4-N5-C6 83°; C4-N5-C6-C7 167°; C4-N5-C12-C13 39°; N5 on C12 equatorial; C15 on C14 axial; C18 on C19 equatorial; C13 on C14 equatorial; C20 on C19 axial", "relative_energy_kcal_per_mol": 0.76}
{"conformer": "3", "shape": "C1-C2-C4-N5 176°; C2-C4-N5-C6 -82°; C4-N5-C6-C7 11°; C4-N5-C12-C13 70°", "relative_energy_kcal_per_mol": 4.17}
{"conformer": "4", "shape": "C1-C2-C4-N5 59°; C2-C4-N5-C6 -91°; C4-N5-C6-C7 169°; C4-N5-C12-C13 60°; N5 on C12 equatorial; C15 on C14 axial; C18 on C19 equatorial; C13 on C14 equatorial; C20 on C19 axial", "relative_energy_kcal_per_mol": 4.89}
{"conformer": "5", "shape": "C1-C2-C4-N5 -176°; C2-C4-N5-C6 68°; C4-N5-C6-C7 -115°; C4-N5-C12-C13 -171°; N5 on C12 equatorial; C15 on C14 axial; C18 on C19 equatorial; C13 on C14 equatorial; C20 on C19 axial", "relative_energy_kcal_per_mol": 4.99}

## CC(C)CN[C@@H](NC1(F)CCCCC1)c1ccncc1/C=N/O

{"conformer": "1", "shape": "C1-C2-C4-N5 64°; C2-C4-N5-C6 94°; C4-N5-C6-N7 82°; N5-C6-N7-C8 -137°; C6-N7-C8-F9 58°; N7 on C8 axial; F9 on C8 equatorial", "relative_energy_kcal_per_mol": 0.00}
{"conformer": "2", "shape": "C1-C2-C4-N5 57°; C2-C4-N5-C6 62°; C4-N5-C6-N7 79°; N5-C6-N7-C8 -128°; C6-N7-C8-F9 60°", "relative_energy_kcal_per_mol": 5.17}
{"conformer": "3", "shape": "C1-C2-C4-N5 -62°; C2-C4-N5-C6 179°; C4-N5-C6-N7 168°; N5-C6-N7-C8 -154°; C6-N7-C8-F9 -61°", "relative_energy_kcal_per_mol": 5.39}
{"conformer": "4", "shape": "C1-C2-C4-N5 -61°; C2-C4-N5-C6 -175°; C4-N5-C6-N7 170°; N5-C6-N7-C8 -146°; C6-N7-C8-F9 59°; hydrogen bond N5-H···N22 2.10 Å", "relative_energy_kcal_per_mol": 5.41}
{"conformer": "5", "shape": "C1-C2-C4-N5 -178°; C2-C4-N5-C6 -103°; C4-N5-C6-N7 167°; N5-C6-N7-C8 -155°; C6-N7-C8-F9 56°", "relative_energy_kcal_per_mol": 5.99}

## CC(C)CN[C@@]1(C(=O)c2ccccn2)CCC[C@@H]1NO

{"conformer": "1", "shape": "C1-C2-C4-N5 -65°; C2-C4-N5-C6 174°; C4-N5-C6-C7 -57°; N5-C6-C7-O8 127°; C6-C7-C9-C10 172°; hydrogen bond N5-H···N14 2.16 Å", "relative_energy_kcal_per_mol": 0.00}
{"conformer": "2", "shape": "C1-C2-C4-N5 66°; C2-C4-N5-C6 -172°; C4-N5-C6-C7 56°; N5-C6-C7-O8 -113°; C6-C7-C9-C10 172°; hydrogen bond N5-H···N14 2.23 Å; hydrogen bond N19-H···O8 2.10 Å", "relative_energy_kcal_per_mol": 0.32}
{"conformer": "3", "shape": "C1-C2-C4-N5 175°; C2-C4-N5-C6 175°; C4-N5-C6-C7 -51°; N5-C6-C7-O8 124°; C6-C7-C9-C10 159°; hydrogen bond N19-H···N14 2.27 Å", "relative_energy_kcal_per_mol": 0.48}
{"conformer": "4", "shape": "C1-C2-C4-N5 -173°; C2-C4-N5-C6 176°; C4-N5-C6-C7 -60°; N5-C6-C7-O8 145°; C6-C7-C9-C10 168°; hydrogen bond N5-H···N14 2.13 Å", "relative_energy_kcal_per_mol": 1.18}
{"conformer": "5", "shape": "C1-C2-C4-N5 -176°; C2-C4-N5-C6 -180°; C4-N5-C6-C7 -173°; N5-C6-C7-O8 141°; C6-C7-C9-C10 155°; hydrogen bond N5-H···N14 2.10 Å; hydrogen bond N19-H···N14 2.18 Å", "relative_energy_kcal_per_mol": 2.69}